Bond dissociation enthalpy by substituent, calculated (gas phase, 298.15 K, ±2 kJ/mol)

| substituent | molecule | product | bond dissociation enthalpy (kJ/mol) |
| --- | --- | --- | --- |
| 2-furyl | CN(C)C(N)Cc1ccco1 | CN(C)C(N)[CH]c1ccco1 + [H] | 360.2 |
| 4-pyridyl | CN(C)C(N)Cc1ccncc1 | CN(C)C(N)[CH]c1ccncc1 + [H] | 372.6 |
| 4-chlorophenyl | CN(C)C(N)Cc1ccc(Cl)cc1 | CN(C)C(N)[CH]c1ccc(Cl)cc1 + [H] | 373.0 |
| chloro | CN(C)C(N)CCl | CN(C)C(N)[CH]Cl + [H] | 410.0 |
| 2-hydroxyethyl | CN(C)C(N)CCCO | CN(C)C(N)[CH]CCO + [H] | 410.5 |
| carboxymethyl | CN(C)C(N)CCC(=O)O | CN(C)C(N)[CH]CC(=O)O + [H] | 410.9 |
| chloromethyl | CN(C)C(N)CCCl | CN(C)C(N)[CH]CCl + [H] | 412.3 |
| H | CC(N)N(C)C | [CH2]C(N)N(C)C + [H] | 424.9 |

| substituent | molecule | product | bond dissociation enthalpy (kJ/mol) |
| --- | --- | --- | --- |
| trifluoromethyl | Nc1ccc(CC(=O)OCC(F)(F)F)cc1 | Nc1ccc([CH]C(=O)OCC(F)(F)F)cc1 + [H] | 341.7 |
| ethynyl | C#CCOC(=O)Cc1ccc(N)cc1 | C#CCOC(=O)[CH]c1ccc(N)cc1 + [H] | 341.7 |
| H | COC(=O)Cc1ccc(N)cc1 | COC(=O)[CH]c1ccc(N)cc1 + [H] | 342.3 |
| formyl | Nc1ccc(CC(=O)OCC=O)cc1 | Nc1ccc([CH]C(=O)OCC=O)cc1 + [H] | 343.2 |
| methylsulfinyl | CS(=O)COC(=O)Cc1ccc(N)cc1 | CS(=O)COC(=O)[CH]c1ccc(N)cc1 + [H] | 347.5 |
| dihydroxyboryl | Nc1ccc(CC(=O)OCB(O)O)cc1 | Nc1ccc([CH]C(=O)OCB(O)O)cc1 + [H] | 349.9 |

| substituent | molecule | product | bond dissociation enthalpy (kJ/mol) |
| --- | --- | --- | --- |
| 2-thienyl | CSc1cccc(Cc2cccs2)c1 | CSc1c[c]ccc1 + [CH2]c1cccs1 | 369.5 |
| 4-aminophenyl | CSc1cccc(Cc2ccc(N)cc2)c1 | CSc1c[c]ccc1 + [CH2]c1ccc(N)cc1 | 376.9 |
| phenyl | CSc1cccc(Cc2ccccc2)c1 | CSc1c[c]ccc1 + [CH2]c1ccccc1 | 380.4 |
| cyano | CSc1cccc(CC#N)c1 | CSc1c[c]ccc1 + [CH2]C#N | 399.8 |
| mercapto | CSc1cccc(CS)c1 | CSc1c[c]ccc1 + [CH2]S | 403.6 |
| hydroxy | CSc1cccc(CO)c1 | CSc1c[c]ccc1 + [CH2]O | 414.9 |
| oxiranyl | CSc1cccc(CC2CO2)c1 | CSc1c[c]ccc1 + [CH2]C1CO1 | 423.0 |
| H | CSc1cccc(C)c1 | CSc1c[c]ccc1 + [CH3] | 427.2 |
| chloromethyl | CSc1cccc(CCCl)c1 | CSc1c[c]ccc1 + [CH2]CCl | 429.2 |
| ethyl | CCCc1cccc(SC)c1 | [CH2]CC + CSc1c[c]ccc1 | 429.7 |
| allyl | C=CCCc1cccc(SC)c1 | [CH2]CC=C + CSc1c[c]ccc1 | 430.3 |
| propargyl | C#CCCc1cccc(SC)c1 | C#CC[CH2] + CSc1c[c]ccc1 | 432.6 |
| carboxymethyl | CSc1cccc(CCC(=O)O)c1 | CSc1c[c]ccc1 + [CH2]CC(=O)O | 432.8 |
| fluoromethyl | CSc1cccc(CCF)c1 | CSc1c[c]ccc1 + [CH2]CF | 433.1 |
| benzyl | CSc1cccc(CCc2ccccc2)c1 | CSc1c[c]ccc1 + [CH2]Cc1ccccc1 | 440.8 |
| methylsulfonyl | CSc1cccc(CS(C)(=O)=O)c1 | CSc1c[c]ccc1 + [CH2]S(C)(=O)=O | 449.3 |